# Enthalpies of isomers, computed (gas phase, 298.15 K)

## C12H21F2NO2 (±1.1 kJ/mol)

| isomer | ΔH relative to the lowest isomer listed (kJ/mol) |
| --- | --- |
| CCO[C@@H]1CNC[C@H]2C[C@@H](C(F)F)[C@@H](CO)[C@H]21 | 29.9 |
| CCO[C@@H]1CNC[C@H]2C[C@@H](C(F)F)[C@@H](CO)[C@@H]21 | 12.6 |
| CCO[C@@H]1CNC[C@@H]2C[C@H](C(F)F)[C@@H](CO)[C@H]21 | 2.4 |
| CCO[C@@H]1CNC[C@@H]2C[C@H](C(F)F)[C@@H](CO)[C@@H]21 | 0.0 |

## C13H11ClOS (±1.1 kJ/mol)

| isomer | ΔH relative to the lowest isomer listed (kJ/mol) |
| --- | --- |
| O[C@@H](/C=C\c1cccs1)c1ccc(Cl)cc1 | 11.5 |
| O[C@@H](/C=C/c1cccs1)c1ccc(Cl)cc1 | 0.0 |

## C13H18 (±1 kJ/mol)

| isomer | ΔH relative to the lowest isomer listed (kJ/mol) |
| --- | --- |
| Cc1ccc(/C=C\C(C)(C)C)cc1 | 23.3 |
| Cc1ccc(/C=C/C(C)(C)C)cc1 | 0.0 |

## C8H9N (±0.8 kJ/mol)

| isomer | ΔH relative to the lowest isomer listed (kJ/mol) |
| --- | --- |
| C#C[C@@H]1CC[C@H](C#N)C1 | 2.0 |
| C#C[C@@H]1CC[C@@H](C#N)C1 | 0.0 |

## C12H11F3O2 (±1.1 kJ/mol)

| isomer | ΔH relative to the lowest isomer listed (kJ/mol) |
| --- | --- |
| C[C@@H](O)/C=C\C(=O)c1ccc(C(F)(F)F)cc1 | 0.1 |
| C[C@@H](O)/C=C/C(=O)c1ccc(C(F)(F)F)cc1 | 0.0 |

## C10H16N2O2S (±3 kJ/mol)

| isomer | ΔH relative to the lowest isomer listed (kJ/mol) |
| --- | --- |
| C#C[C@@H]1CC[C@@H](C=C)[C@]1(NN)S(C)(=O)=O | 308.5 |
| C#C[C@@H]1CCC[C@@H]2N[C@@H](S(N)(=O)=O)C[C@H]12 | 119.0 |
| C=C[C@@]1(N)[C@H](C#N)CCC[C@@H]1S(C)(=O)=O | 47.0 |
| CS(=O)(=O)[C@@]12CC[C@H](C#N)C[C@]1(N)CC2 | 42.1 |
| CN(C)CNS(=O)(=O)Cc1ccccc1 | 28.9 |
| CCCNS(=O)(=O)c1cccc(CN)c1 | 0.0 |